Conformers, computed (gas phase, atoms numbered as in the SMILES, hydrogens last, ±0.1 kcal/mol)

CC[C@H](C)Cl

conformer	shape	relative energy (kcal/mol)
1	C1-C2-C3-C4 -176°	0.00
2	C1-C2-C3-C4 -64°	0.57
3	C1-C2-C3-C4 58°	0.70

COc1ccc(F)c2ccccc12

conformer	shape	relative energy (kcal/mol)
1	C1-O2-C3-C4 0°	0.00
2	C1-O2-C3-C4 -91°	3.00